Calculated bond dissociation enthalpy by substituent (gas phase, 298.15 K, machine-learned potential, ±2 kJ/mol)

substituent: molecule | product | bond dissociation enthalpy (kJ/mol)
2-oxopropyl: CC(=O)CCC(N)(O)[N+](=O)[O-] | CC(=O)CC[C](N)[N+](=O)[O-] + [OH] | 349
dimethylphosphino: CP(C)CC(N)(O)[N+](=O)[O-] | CP(C)C[C](N)[N+](=O)[O-] + [OH] | 349
carboxy: NC(O)(CC(=O)O)[N+](=O)[O-] | N[C](CC(=O)O)[N+](=O)[O-] + [OH] | 350
methoxy: COCC(N)(O)[N+](=O)[O-] | COC[C](N)[N+](=O)[O-] + [OH] | 352
cyanomethyl: N#CCCC(N)(O)[N+](=O)[O-] | N#CCC[C](N)[N+](=O)[O-] + [OH] | 353
allyl: C=CCCC(N)(O)[N+](=O)[O-] | C=CCC[C](N)[N+](=O)[O-] + [OH] | 354
H: CC(N)(O)[N+](=O)[O-] | C[C](N)[N+](=O)[O-] + [OH] | 357

ethyl: C#Cc1ccc(CC)o1 | C#Cc1c[c]c(CC)o1 + [H] | 502
H: 2-ethynylfuran (C#Cc1ccco1) | C#Cc1c[c]co1 + [H] | 503
methylthio: C#Cc1ccc(SC)o1 | C#Cc1c[c]c(SC)o1 + [H] | 504
methoxycarbonyl: C#Cc1ccc(C(=O)OC)o1 | C#Cc1c[c]c(C(=O)OC)o1 + [H] | 507
acetoxy: C#Cc1ccc(OC(C)=O)o1 | C#Cc1c[c]c(OC(C)=O)o1 + [H] | 507
acetyl: C#Cc1ccc(C(C)=O)o1 | C#Cc1c[c]c(C(C)=O)o1 + [H] | 507
methylsulfonyl: C#Cc1ccc(S(C)(=O)=O)o1 | C#Cc1c[c]c(S(C)(=O)=O)o1 + [H] | 510
nitro: C#Cc1ccc([N+](=O)[O-])o1 | C#Cc1c[c]c([N+](=O)[O-])o1 + [H] | 512

2-hydroxyethyl: OCCCc1cccc(C(F)(F)F)c1 | OCCCc1c[c]cc(C(F)(F)F)c1 + [H] | 473
allyl: C=CCCc1cccc(C(F)(F)F)c1 | C=CCCc1c[c]cc(C(F)(F)F)c1 + [H] | 473
H: Cc1cccc(C(F)(F)F)c1 | Cc1c[c]cc(C(F)(F)F)c1 + [H] | 473
vinyl: C=CCc1cccc(C(F)(F)F)c1 | C=CCc1c[c]cc(C(F)(F)F)c1 + [H] | 474
propynyl: CC#CCc1cccc(C(F)(F)F)c1 | CC#CCc1c[c]cc(C(F)(F)F)c1 + [H] | 474
hydroxy: OCc1cccc(C(F)(F)F)c1 | OCc1c[c]cc(C(F)(F)F)c1 + [H] | 474
carboxy: O=C(O)Cc1cccc(C(F)(F)F)c1 | O=C(O)Cc1c[c]cc(C(F)(F)F)c1 + [H] | 475